**Computed dissociation curves (isolated molecules, molecules kept rigid in the shapes that they have in contact, zero with the same shapes far apart, machine-learned potential, ±0.4 kJ/mol)**

CC#C[C@@H](C)Br and Cl (hydrogen chloride), C···Cl:

distance (Å),energy (kJ/mol)
3.10,-7.1
3.30,-16.6
3.50,-18.7
3.70,-17.5
3.90,-15.1
4.20,-11.1
4.50,-7.7
5.00,-3.9
5.50,-1.9
6.50,-0.4
7.50,0.0
9.50,0.1

NO (hydroxylamine) and OO (hydrogen peroxide), N···H:

distance (Å),energy (kJ/mol)
1.45,-6.8
1.65,-32.5
1.85,-38.0
2.05,-35.2
2.25,-29.8
2.55,-21.4
2.85,-14.8
3.35,-8.0
3.85,-4.4
4.85,-1.6
5.85,-0.6
7.85,-0.2

N#CCCO and CC#N (acetonitrile), C···C:

distance (Å),energy (kJ/mol)
2.87,-15.1
3.07,-26.0
3.27,-28.5
3.47,-27.1
3.67,-24.3
3.97,-19.6
4.27,-15.6
4.77,-10.7
5.27,-7.5
6.27,-4.1
7.27,-2.5
9.27,-1.2

O[C@@H]([SiH3])Cl and OC=O, H···O:

distance (Å),energy (kJ/mol)
1.45,-15.2
1.65,-40.6
1.85,-46.1
2.05,-43.1
2.25,-37.0
2.55,-27.3
2.85,-19.4
3.35,-10.7
3.85,-6.1
4.85,-2.3
5.85,-1.0
7.85,-0.4